# Electron affinities of radicals (calculated, isolated molecules, 298.15 K, ±2 kJ/mol)

radical,anion,electron affinity (kJ/mol)
CC(C)CN=CCC[NH],CC(C)CN=CCC[NH-],94.6